Proton affinities (computed, isolated molecules, 298.15 K, from a machine-learned potential, ±2 kJ/mol)

**CCc1nc(SC)cs1**

ion formed	atom	proton affinity (kJ/mol)
CCc1[nH+]c(SC)cs1	N	935
CCc1nc([SH+]C)cs1	S	847

**CCc1nccs1**

ion formed	atom	proton affinity (kJ/mol)
CCc1[nH+]ccs1	N	928

**CN(C)c1csc(F)n1**

ion formed	atom	proton affinity (kJ/mol)
C[NH+](C)c1csc(F)n1	N	906
CN(C)c1csc(F)[nH+]1	N	883

**CN(C)c1csc(N)n1**

ion formed	atom	proton affinity (kJ/mol)
CN(C)c1csc(N)[nH+]1	N	945
C[NH+](C)c1csc(N)n1	N	944
CN(C)c1csc([NH3+])n1	N	854

**CN(C)c1cscn1**

ion formed	atom	proton affinity (kJ/mol)
C[NH+](C)c1cscn1	N	923

**CN(C)c1nc(F)cs1**

ion formed	atom	proton affinity (kJ/mol)
CN(C)c1[nH+]c(F)cs1	N	921
C[NH+](C)c1nc(F)cs1	N	869

**CN(C)c1nc(N)cs1**

ion formed	atom	proton affinity (kJ/mol)
CN(C)c1[nH+]c(N)cs1	N	961
CN(C)c1nc([NH3+])cs1	N	903
C[NH+](C)c1nc(N)cs1	N	903

**CN(C)c1nc(O)cs1**

ion formed	atom	proton affinity (kJ/mol)
CN(C)c1[nH+]c(O)cs1	N	945
C[NH+](C)c1nc(O)cs1	N	884
CN(C)c1nc([OH2+])cs1	O	762

**CN(C)c1nc(S)cs1**

ion formed	atom	proton affinity (kJ/mol)
CN(C)c1[nH+]c(S)cs1	N	952
C[NH+](C)c1nc(S)cs1	N	884
CN(C)c1nc([SH2+])cs1	S	818

**COC(=O)c1nccs1**

ion formed	atom	proton affinity (kJ/mol)
COC(=O)c1[nH+]ccs1	N	910
COC(=[OH+])c1nccs1	O	858
C[OH+]C(=O)c1nccs1	O	782

**COc1csc(CN)n1**

ion formed	atom	proton affinity (kJ/mol)
COc1csc(CN)[nH+]1	N	956
COc1csc(C[NH3+])n1	N	932
C[OH+]c1csc(CN)n1	O	798